Effects of one substituent, computed (gas phase, 298.15 K, ±0.02 eV):

**Bond dissociation enthalpy**

substituent	molecule	product	bond dissociation enthalpy (eV)
difluoromethyl	C#CCCN(C=O)CC(F)F	C#CC[CH2] + O=C[N]CC(F)F	4.218
hydroxy	C#CCCN(C=O)CO	C#CC[CH2] + O=C[N]CO	4.151
allyl	C#CCCN(C=O)CCC=C	C#CC[CH2] + C=CCC[N]C=O	4.127
2-furyl	C#CCCN(C=O)Cc1ccco1	C#CC[CH2] + O=C[N]Cc1ccco1	4.160
H	C#CCCN(C)C=O	C#CC[CH2] + C[N]C=O	4.100
aminomethyl	C#CCCN(C=O)CCN	C#CC[CH2] + NCC[N]C=O	4.097
4-aminophenyl	C#CCCN(C=O)Cc1ccc(N)cc1	C#CC[CH2] + Nc1ccc(C[N]C=O)cc1	4.144
vinyl	C#CCCN(C=O)CC=C	C#CC[CH2] + C=CC[N]C=O	4.148

**Proton affinity**

substituent	molecule	product	proton affinity (eV)
hydroxymethyl	COC(=O)C(O)CO	C[OH+]C(=O)C(O)CO	8.054
tert-butyl	COC(=O)C(O)C(C)(C)C	C[OH+]C(=O)C(O)C(C)(C)C	8.060
hydroxy	COC(=O)C(O)O	C[OH+]C(=O)C(O)O	7.693
ethyl	CCC(O)C(=O)OC	CCC(O)C(=O)[OH+]C	7.947
methylthio	COC(=O)C(O)SC	C[OH+]C(=O)C(O)SC	7.844
trifluoromethyl	COC(=O)C(O)C(F)(F)F	C[OH+]C(=O)C(O)C(F)(F)F	7.427
benzyl	COC(=O)C(O)Cc1ccccc1	C[OH+]C(=O)C(O)Cc1ccccc1	8.097
fluoro	COC(=O)C(O)F	C[OH+]C(=O)C(O)F	7.398
ethynyl	C#CC(O)C(=O)OC	C#CC(O)C(=O)[OH+]C	7.755
phenyl	COC(=O)C(O)c1ccccc1	C[OH+]C(=O)C(O)c1ccccc1	8.020
vinyl	C=CC(O)C(=O)OC	C=CC(O)C(=O)[OH+]C	7.883
cyclopropyl	COC(=O)C(O)C1CC1	C[OH+]C(=O)C(O)C1CC1	8.021